**Heats of reaction (calculated, isolated molecules, 298.15 K, ±4 kJ/mol)**

| reaction | reaction enthalpy (kJ/mol) | ΔG (kJ/mol) |
| --- | --- | --- |
| COC(Cc1ccc(N)cc1)(OC)OC(F)(F)F + nitric acid (O[N+](=O)[O-]) = COC(Cc1ccc(N)cc1[N+](=O)[O-])(OC)OC(F)(F)F + water (O) | -123.0 | -113.5 |
| COC(Cc1ccc(N)cc1)(OC)OC(F)(F)F + methane (C) = CCc1ccc(N)cc1 + COC(OC)OC(F)(F)F | 23.4 | 7.4 |
| COC(Cc1ccc(N)cc1)(OC)OC(F)(F)F + methane (C) = COC(C)(OC)OC(F)(F)F + Cc1ccc(N)cc1 | 8.3 | -6.0 |
| COC(Cc1ccc(N)cc1)(OC)OC(F)(F)F + chlorine (ClCl) = COC(OC)(OC(F)(F)F)C(Cl)c1ccc(N)cc1 + hydrogen chloride (Cl) | -107.1 | -102.3 |
| NC(Cc1ccccc1)C(=O)NCC1CC1 + nitric acid (O[N+](=O)[O-]) = NC(Cc1ccc([N+](=O)[O-])cc1)C(=O)NCC1CC1 + water (O) | -128.1 | -121.7 |
| NC(Cc1ccccc1)C(=O)NCC1CC1 + water (O) = NC(Cc1ccccc1)C(=O)O + aminomethylcyclopropane (NCC1CC1) | 40.2 | 31.7 |
| NC(Cc1ccccc1)C(=O)NCC1CC1 + nitric acid (O[N+](=O)[O-]) = NC(Cc1cccc([N+](=O)[O-])c1)C(=O)NCC1CC1 + water (O) | -122.7 | -117.3 |
| NC(Cc1ccccc1)C(=O)NCC1CC1 + chlorine (ClCl) = NC(Cc1cccc(Cl)c1)C(=O)NCC1CC1 + hydrogen chloride (Cl) | -122.2 | -119.6 |